**Geometry (calculated, gas phase, Å, at the energy minimum)**

CC(C)C[C@@]12C[C@@H]1CO[C@@H](Br)C2, C10H17BrO

29
CC(C)C[C@@]12C[C@@H]1CO[C@@H](Br)C2
C -2.098 2.323 -1.244
C -1.245 1.432 -0.350
C -0.107 2.233 0.271
C -0.735 0.235 -1.154
C 0.120 -0.757 -0.399
C 1.026 -1.635 -1.224
C 1.605 -0.565 -0.335
C 2.238 -1.000 0.962
O 1.724 -2.267 1.358
C 0.375 -2.310 1.611
Br 0.040 -2.114 3.580
C -0.484 -1.272 0.892
H -2.506 3.164 -0.684
H -2.931 1.768 -1.677
H -1.501 2.725 -2.064
H -1.884 1.060 0.457
H 0.481 1.636 0.968
H -0.496 3.096 0.813
H 0.567 2.602 -0.505
H -1.596 -0.295 -1.576
H -0.155 0.610 -2.004
H 1.027 -1.449 -2.288
H 1.180 -2.663 -0.936
H 2.036 0.312 -0.798
H 3.310 -1.149 0.863
H 2.060 -0.264 1.754
H 0.050 -3.328 1.432
H -1.470 -1.708 0.722
H -0.631 -0.419 1.555

Rotational constants (GHz): 1.078, 0.377, 0.320

COc1nnoc1N(C(=O)N[C@@H]1CSCO1)[C@@H]1CO[C@@H](C(N)=O)C1, C12H17N5O6S

41
COc1nnoc1N(C(=O)N[C@@H]1CSCO1)[C@@H]1CO[C@@H](C(N)=O)C1
C -0.097 1.329 -3.666
O 0.016 0.778 -2.347
C -1.146 0.551 -1.733
N -2.373 0.723 -2.302
N -3.277 0.424 -1.457
O -2.669 0.050 -0.263
C -1.332 0.127 -0.452
N -0.481 -0.189 0.585
C 0.316 0.780 1.202
O 1.184 0.470 1.989
N 0.010 2.076 0.886
C 0.917 3.129 1.246
C 0.233 4.474 1.058
S 0.271 4.713 -0.740
C 1.727 3.585 -0.871
O 2.073 3.179 0.429
C -0.147 -1.584 0.870
C 1.023 -2.105 0.042
O 0.889 -3.528 0.054
C -0.421 -3.882 0.508
C -0.383 -4.533 1.890
N 0.852 -4.737 2.388
O -1.416 -4.830 2.460
C -1.235 -2.593 0.529
H -0.646 0.652 -4.316
H -0.605 2.292 -3.631
H 0.922 1.448 -4.015
H -0.612 2.264 0.116
H 1.276 2.955 2.255
H 0.798 5.253 1.561
H -0.796 4.469 1.407
H 1.442 2.734 -1.491
H 2.578 4.105 -1.298
H 0.098 -1.635 1.928
H 0.951 -1.733 -0.985
H 1.989 -1.832 0.458
H -0.841 -4.620 -0.175
H 0.948 -5.211 3.267
H 1.652 -4.508 1.829
H -1.642 -2.402 -0.464
H -2.047 -2.636 1.248

Rotational constants (GHz): 0.388, 0.135, 0.118

COc1nnoc1N(C(=O)N[C@@H]1CSCO1)[C@H]1CO[C@H](C(N)=O)C1, C12H17N5O6S

41
COc1nnoc1N(C(=O)N[C@@H]1CSCO1)[C@H]1CO[C@H](C(N)=O)C1
C -0.185 -0.367 -3.941
O 0.025 -0.433 -2.525
C 0.463 0.696 -1.967
N 1.060 1.724 -2.638
N 1.391 2.640 -1.829
O 0.983 2.251 -0.531
C 0.412 1.037 -0.650
N -0.108 0.414 0.471
C 0.768 -0.157 1.413
O 0.419 -1.090 2.104
N 1.989 0.441 1.498
C 3.038 -0.139 2.288
C 3.961 0.945 2.821
S 4.968 1.388 1.380
C 4.626 -0.256 0.618
O 3.870 -1.004 1.537
C -1.419 -0.232 0.322
C -2.198 -0.301 1.639
O -3.586 -0.205 1.286
C -3.712 0.062 -0.105
C -4.101 -1.185 -0.900
N -4.436 -2.251 -0.145
O -4.102 -1.173 -2.118
C -2.361 0.587 -0.555
H -0.604 -1.328 -4.215
H 0.757 -0.196 -4.457
H -0.886 0.430 -4.181
H 2.195 1.270 0.965
H 2.587 -0.750 3.063
H 3.416 1.817 3.172
H 4.583 0.545 3.617
H 5.549 -0.793 0.426
H 4.078 -0.094 -0.311
H -1.293 -1.235 -0.091
H -1.931 0.541 2.281
H -2.031 -1.228 2.176
H -4.508 0.792 -0.250
H -4.753 -3.088 -0.596
H -4.440 -2.160 0.854
H -2.217 0.440 -1.620
H -2.267 1.645 -0.305

Rotational constants (GHz): 0.385, 0.135, 0.114

O=C[C@@]1(O)CCC[C@@H]1[N+](=O)[O-], C6H9NO4

20
O=C[C@@]1(O)CCC[C@@H]1[N+](=O)[O-]
O 2.138 1.114 1.498
C 2.097 0.447 0.495
C 0.810 -0.164 -0.031
O 0.991 -0.729 -1.309
C 0.280 -1.265 0.885
C -1.192 -1.423 0.467
C -1.624 -0.045 -0.084
C -0.362 0.814 0.019
N -0.290 1.865 -1.042
O 0.775 2.007 -1.640
O -1.288 2.530 -1.235
H 3.000 0.220 -0.097
H 1.217 -0.010 -1.909
H 0.864 -2.175 0.772
H 0.361 -0.921 1.916
H -1.808 -1.739 1.305
H -1.279 -2.176 -0.312
H -1.931 -0.117 -1.124
H -2.446 0.399 0.471
H -0.314 1.370 0.955

Rotational constants (GHz): 1.410, 1.162, 0.846

N#Cc1[nH]ccc1CCO, C7H8N2O

18
N#Cc1[nH]ccc1CCO
N -0.366 -2.399 2.554
C -0.642 -1.679 1.688
C -0.968 -0.800 0.628
N -2.241 -0.313 0.449
C -2.260 0.499 -0.642
C -0.988 0.538 -1.169
C -0.157 -0.289 -0.370
C 1.313 -0.512 -0.511
C 2.119 0.573 0.197
O 1.869 1.863 -0.331
H -3.028 -0.542 1.027
H -3.168 0.977 -0.961
H -0.683 1.084 -2.045
H 1.582 -0.518 -1.567
H 1.585 -1.482 -0.090
H 3.183 0.393 0.055
H 1.909 0.544 1.270
H 0.941 2.063 -0.184

Rotational constants (GHz): 1.756, 1.154, 0.772

NC(=O)c1nnn(CCC[C@@H]2CNc3ncccc3C2)n1, C13H17N7O

38
NC(=O)c1nnn(CCC[C@@H]2CNc3ncccc3C2)n1
N 3.334 0.919 -5.187
C 3.520 0.078 -4.144
O 4.596 -0.209 -3.665
C 2.238 -0.478 -3.621
N 1.028 -0.148 -4.118
N 0.151 -0.820 -3.414
N 0.851 -1.521 -2.539
C 0.230 -2.363 -1.527
C 0.578 -1.876 -0.130
C 0.073 -0.466 0.135
C 0.591 0.141 1.438
C 0.280 -0.721 2.659
N -1.156 -0.885 2.769
C -1.957 0.236 2.690
N -3.202 0.100 3.149
C -4.026 1.143 3.028
C -3.661 2.347 2.448
C -2.355 2.474 1.984
C -1.465 1.421 2.107
C -0.025 1.522 1.665
N 2.155 -1.344 -2.618
H 2.409 1.113 -5.523
H 4.137 1.348 -5.605
H -0.839 -2.307 -1.722
H 0.574 -3.382 -1.692
H 1.661 -1.924 -0.004
H 0.131 -2.577 0.577
H 0.382 0.193 -0.681
H -1.020 -0.467 0.139
H 1.677 0.242 1.366
H 0.733 -1.707 2.569
H 0.708 -0.241 3.548
H -1.501 -1.565 3.425
H -5.026 0.998 3.416
H -4.370 3.157 2.366
H -2.022 3.398 1.527
H 0.039 2.118 0.753
H 0.550 2.053 2.429

Rotational constants (GHz): 0.683, 0.126, 0.122